**Calculated bond dissociation enthalpy by substituent (gas phase, 298.15 K, machine-learned potential, ±0.02 eV)**

substituent: molecule, product, bond dissociation enthalpy (eV)
- H: CNC(=O)C(N)[N+](=O)[O-], CN[C]=O + N[CH][N+](=O)[O-], 3.049
- methoxycarbonyl: COC(=O)CNC(=O)C(N)[N+](=O)[O-], COC(=O)CN[C]=O + N[CH][N+](=O)[O-], 3.063
- acetamido: CC(=O)NCNC(=O)C(N)[N+](=O)[O-], CC(=O)NCN[C]=O + N[CH][N+](=O)[O-], 3.085
- methyl: CCNC(=O)C(N)[N+](=O)[O-], CCN[C]=O + N[CH][N+](=O)[O-], 3.099
- ethynyl: C#CCNC(=O)C(N)[N+](=O)[O-], C#CCN[C]=O + N[CH][N+](=O)[O-], 3.101
- carbamoyl: NC(=O)CNC(=O)C(N)[N+](=O)[O-], NC(=O)CN[C]=O + N[CH][N+](=O)[O-], 3.103
- nitro: NC(C(=O)NC[N+](=O)[O-])[N+](=O)[O-], N[CH][N+](=O)[O-] + O=[C]NC[N+](=O)[O-], 3.110
- cyclopropyl: NC(C(=O)NCC1CC1)[N+](=O)[O-], N[CH][N+](=O)[O-] + O=[C]NCC1CC1, 3.115
- bromo: NC(C(=O)NCBr)[N+](=O)[O-], N[CH][N+](=O)[O-] + O=[C]NCBr, 3.124
- methylsulfonyl: CS(=O)(=O)CNC(=O)C(N)[N+](=O)[O-], CS(=O)(=O)CN[C]=O + N[CH][N+](=O)[O-], 3.129
- benzyl: NC(C(=O)NCCc1ccccc1)[N+](=O)[O-], N[CH][N+](=O)[O-] + O=[C]NCCc1ccccc1, 3.137
- tert-butyl: CC(C)(C)CNC(=O)C(N)[N+](=O)[O-], CC(C)(C)CN[C]=O + N[CH][N+](=O)[O-], 3.144